## Enthalpies of isomers (calculated, isolated molecules, 298.15 K)

### C11H13NO2 (±1 kJ/mol)

isomer	ΔH relative to the lowest isomer listed (kJ/mol)
CC(=O)C[N@@]1C[C@@H]1Oc1ccccc1	0.0
CC(=O)C[N@@]1C[C@H]1Oc1ccccc1	5.9

### C11H16O3S (±1 kJ/mol)

isomer	ΔH relative to the lowest isomer listed (kJ/mol)
CS(=O)(=O)[C@H]1CC[C@H](c2ccco2)CC1	0.0
CS(=O)(=O)[C@H]1CC[C@@H](c2ccco2)CC1	2.5

### C19H18N4O (±4 kJ/mol)

isomer	ΔH relative to the lowest isomer listed (kJ/mol)
CN(CC#Cc1cccc2ccncc12)[C@@H](O)Cc1ncccn1	243.7
O=C(Nc1cccc2c1CCCCC2)c1ccnc2ccnnc12	83.5
NC(=O)c1cccc(/C=C\c2ncc(CCc3ccccn3)[nH]2)c1	0.0

### C6H8N4O3 (±2 kJ/mol)

isomer	ΔH relative to the lowest isomer listed (kJ/mol)
C=COCCNC(=O)c1nnon1	45.3
N[C@@]1([N+](=O)[O-])Cc2ocnc2CN1	0.0

### C17H30N2OS (±1.3 kJ/mol)

isomer	ΔH relative to the lowest isomer listed (kJ/mol)
CN([C@@H]1CCCCN1)[C@@H]1O[C@H]2C[C@@H]3CCCC[C@@H]3C[C@@]21S	61.3
CN([C@@H]1CCCCN1)[C@@H]1O[C@@H]2C[C@@H]3CCCC[C@@H]3C[C@@]21S	0.0
CN([C@@H]1CCCCN1)[C@@H]1O[C@@H]2C[C@H]3CCCC[C@H]3C[C@]21S	56.0
CN([C@@H]1CCCCN1)[C@@H]1O[C@@H]2C[C@H]3CCCC[C@@H]3C[C@]21S	56.1

### C7H11NO2 (±0.8 kJ/mol)

isomer	ΔH relative to the lowest isomer listed (kJ/mol)
O/N=C(/C[C@@H]1CO1)C1CC1	2.2
O/N=C(\C[C@@H]1CO1)C1CC1	0.0

### C9H10ClNO (±0.9 kJ/mol)

isomer	ΔH relative to the lowest isomer listed (kJ/mol)
OC[C@@H]1N[C@@H]1c1ccc(Cl)cc1	0.1
OC[C@@H]1N[C@H]1c1ccc(Cl)cc1	0.0

### C9H12O2 (±0.9 kJ/mol)

isomer	ΔH relative to the lowest isomer listed (kJ/mol)
C=CC/C(=C\C(=O)O)C1CC1	0.0
C=CC/C(=C/C(=O)O)C1CC1	0.9